**Reaction enthalpies from bond strengths, computed (gas phase, 298.15 K, bond dissociation enthalpies in kcal/mol, from a machine-learned potential, ±0.5 kcal/mol)**

NC(=O)C1CCCC1C=NO + ammonia, N -> NC1CCCC1C=NO + formamide, NC=O; broken C-C in NC(=O)C1CCCC1C=NO 87.2, N-H in ammonia, N 107.2; formed C-N in NC1CCCC1C=NO 85.1, C-H in formamide, NC=O 93.8; ΔH 194.4 - 178.9 = 15.5 kcal/mol